Electron affinities of radicals, calculated (isolated molecules, 298.15 K, ±1.8 kJ/mol)

| radical | anion | electron affinity (kJ/mol) |
| --- | --- | --- |
| N[CH]C(=O)CS | N[CH-]C(=O)CS | 143.8 |
| [CH2]C(=O)NCC=CC | [CH2-]C(=O)NCC=CC | 150.7 |
| [NH]CC(=O)CS | [NH-]CC(=O)CS | 152.4 |
| NCC(=O)[CH]S | NCC(=O)[CH-]S | 178.4 |
| [CH2]C(=O)ON=CC(=C)C | C=C(C)C=NOC([CH2-])=O | 195.3 |
| COCCC([NH])=N | COCCC(=N)[NH-] | 209.5 |
| NCC(=O)C[S] | NCC(=O)C[S-] | 254.9 |
| CC=CC[N]C(C)=O | CC=CC[N-]C(C)=O | 260.3 |